# Reaction energies (computed, gas phase, 298.15 K, from a machine-learned potential, ±4 kJ/mol)

reaction: ΔH (kJ/mol)
CCc1cc2cccc(NC(C)=O)c2[nH]1 + O ⇌ CC(=O)O + CCc1cc2cccc(N)c2[nH]1: 24
CCc1cc2cccc(OC(C)=O)c2[nH]1 + ClCl ⇌ CCc1cc2ccc(Cl)c(OC(C)=O)c2[nH]1 + Cl: -114
CCc1cc2cccc(S(C)(=O)=O)c2[nH]1 + ClCl ⇌ CCc1cc2cc(Cl)cc(S(C)(=O)=O)c2[nH]1 + Cl: -119
CCc1cc2cccc(SC)c2[nH]1 + OO ⇌ CCc1cc2cccc(S(C)=O)c2[nH]1 + O: -224